# Conformers (computed, isolated molecules, atoms numbered as in the SMILES, hydrogens last, ±0.4 kJ/mol)

## O=C[C@H]1COC(=O)[C@@H]1c1ccc(C(F)(F)F)cc1

| conformer | shape | ΔE (kJ/mol) |
| --- | --- | --- |
| 1 | O1-C2-C3-C4 -105°; C6-C8-C9-C10 -34°; C11-C12-C13-F14 -89° | 0.0 |
| 2 | O1-C2-C3-C4 121°; C6-C8-C9-C10 -41°; C11-C12-C13-F14 -31° | 3.7 |
| 3 | O1-C2-C3-C4 132°; C6-C8-C9-C10 166°; C11-C12-C13-F14 170° | 8.4 |

## C#Cc1onnc1/C=N/c1ncc([C@H](O)NC(C)=O)nc1O

| conformer | shape | ΔE (kJ/mol) |
| --- | --- | --- |
| 1 | N6-C7-C8-N9 179°; C8-N9-C10-N11 -2°; C12-C13-C14-O15 -36°; C13-C14-O15-H27 179°; C13-C14-N16-C17 -180°; hydrogen bond O15-H···O19 2.06 Å; hydrogen bond O22-H···N9 2.08 Å | 0.0 |
| 2 | N6-C7-C8-N9 1°; C8-N9-C10-N11 1°; C12-C13-C14-O15 -36°; C13-C14-O15-H27 179°; C13-C14-N16-C17 180°; hydrogen bond O15-H···O19 2.06 Å; hydrogen bond O22-H···N9 2.10 Å | 3.2 |
| 3 | N6-C7-C8-N9 -180°; C8-N9-C10-N11 0°; C12-C13-C14-O15 -165°; C13-C14-O15-H27 -14°; C13-C14-N16-C17 -89°; hydrogen bond O15-H···N20 1.98 Å; hydrogen bond O22-H···N9 2.08 Å | 8.7 |
| 4 | N6-C7-C8-N9 180°; C8-N9-C10-N11 1°; C12-C13-C14-O15 -10°; C13-C14-O15-H27 -72°; C13-C14-N16-C17 68°; hydrogen bond O15-H···O19 1.97 Å; hydrogen bond O22-H···N9 2.08 Å | 10.1 |
| 5 | N6-C7-C8-N9 0°; C8-N9-C10-N11 3°; C12-C13-C14-O15 -13°; C13-C14-O15-H27 -71°; C13-C14-N16-C17 66°; hydrogen bond O15-H···O19 1.99 Å; hydrogen bond O22-H···N9 2.10 Å | 13.4 |

## C#Cc1onnc1/C=N\c1ncc([C@H](O)NC(C)=O)nc1O

| conformer | shape | ΔE (kJ/mol) |
| --- | --- | --- |
| 1 | N6-C7-C8-N9 -23°; C8-N9-C10-N11 -43°; C12-C13-C14-O15 -37°; C13-C14-O15-H27 178°; C13-C14-N16-C17 -180°; hydrogen bond O15-H···O19 2.07 Å; hydrogen bond O22-H···N9 2.16 Å | 0.0 |
| 2 | N6-C7-C8-N9 26°; C8-N9-C10-N11 43°; C12-C13-C14-O15 -32°; C13-C14-O15-H27 179°; C13-C14-N16-C17 -179°; hydrogen bond O15-H···O19 2.06 Å; hydrogen bond O22-H···N9 2.17 Å | 1.0 |
| 3 | N6-C7-C8-N9 158°; C8-N9-C10-N11 -57°; C12-C13-C14-O15 -22°; C13-C14-O15-H27 178°; C13-C14-N16-C17 -179°; hydrogen bond O15-H···O19 2.07 Å | 3.1 |
| 4 | N6-C7-C8-N9 157°; C8-N9-C10-N11 -47°; C12-C13-C14-O15 -156°; C13-C14-O15-H27 -21°; C13-C14-N16-C17 -85°; hydrogen bond O15-H···N20 2.02 Å; hydrogen bond O22-H···N9 2.17 Å | 3.4 |